Calculated reaction energies (gas phase, 298.15 K, from a machine-learned potential, ±0.03 eV):

reaction                                                                                                 reaction enthalpy (eV)  Gibbs energy of reaction (eV)  log10 K
COC(=O)CPCO + water, O -> methanol, CO + O=C(O)CPCO                                                      0.237                   0.181                          -3.1
COC(=O)CPCO + chlorine, ClCl -> COC(=O)C(Cl)PCO + hydrogen chloride, Cl                                  -1.006                  -0.979                         16.6
COC(=O)CPCO + methane, C -> CCPCO + methyl formate, COC=O                                                0.530                   0.405                          -6.8
COC(=O)CPCO -> COC(=O)CPC=O + hydrogen, [H][H]                                                           0.875                   0.476                          -8.0
NC(=O)C1CC(=O)N(C(F)(F)F)C1 + chlorine, ClCl -> NC(=O)C1(Cl)CC(=O)N(C(F)(F)F)C1 + hydrogen chloride, Cl  -1.271                  -1.213                         20.5
NC(=O)C1CC(=O)N(C(F)(F)F)C1 + water, O -> ammonia, N + O=C(O)C1CC(=O)N(C(F)(F)F)C1                       0.074                   0.089                          -1.5
NC(=O)C1CC(=O)N(C(F)(F)F)C1 + chlorine, ClCl -> NC(=O)C1CC(=O)N(C(F)(F)F)C1Cl + hydrogen chloride, Cl    -1.274                  -1.239                         20.9
NC(=O)C1CC(=O)N(C(F)(F)F)C1 + methane, C -> CC1CC(=O)N(C(F)(F)F)C1 + formamide, NC=O                     0.293                   0.204                          -3.4
CS(=O)C1CCCC1=O + hydrogen, [H][H] -> CS(=O)C1CCCC1O                                                     -0.667                  -0.284                         4.8
CS(=O)C1CCCC1=O + water, O -> CS(=O)C1CCCC1(O)O                                                          -0.288                  0.230                          -3.9
CS(=O)C1CCCC1=O + hydrogen cyanide, C#N -> CS(=O)C1CCCC1(O)C#N                                           -0.478                  0.029                          -0.5
CS(=O)C1CCCC1=O + methanol, CO -> COC1(O)CCCC1S(C)=O                                                     -0.460                  0.120                          -2.0